Effects of one substituent (computed, isolated molecules)

Length of the C=O bond

| substituent | molecule | length of the C=O bond (Å) |
| --- | --- | --- |
| H | CC(=O)Nc1cccc(Cc2ccccc2)c1 | 1.215 |
| methyl | CCC(=O)Nc1cccc(Cc2ccccc2)c1 | 1.215 |
| fluoro | O=C(CF)Nc1cccc(Cc2ccccc2)c1 | 1.216 |
| chloro | O=C(CCl)Nc1cccc(Cc2ccccc2)c1 | 1.217 |
| mercapto | O=C(CS)Nc1cccc(Cc2ccccc2)c1 | 1.217 |
| bromo | O=C(CBr)Nc1cccc(Cc2ccccc2)c1 | 1.217 |
| amino | NCC(=O)Nc1cccc(Cc2ccccc2)c1 | 1.218 |
| hydroxy | O=C(CO)Nc1cccc(Cc2ccccc2)c1 | 1.218 |

| substituent | molecule | length of the C=O bond (Å) |
| --- | --- | --- |
| fluoro | CC(C)c1cccc(C(=O)NCF)c1 | 1.214 |
| bromo | CC(C)c1cccc(C(=O)NCBr)c1 | 1.214 |
| dimethylamino | CC(C)c1cccc(C(=O)NCN(C)C)c1 | 1.220 |
| ethynyl | C#CCNC(=O)c1cccc(C(C)C)c1 | 1.221 |
| methyl | CCNC(=O)c1cccc(C(C)C)c1 | 1.221 |
| formyl | CC(C)c1cccc(C(=O)NCC=O)c1 | 1.222 |
| isopropyl | CC(C)CNC(=O)c1cccc(C(C)C)c1 | 1.222 |
| aminomethyl | CC(C)c1cccc(C(=O)NCCN)c1 | 1.222 |

Length of the N:N bond

| substituent | molecule | length of the N:N bond (Å) |
| --- | --- | --- |
| acetamido | CC(=O)Nc1ccc(S)nn1 | 1.331 |
| cyclopropyl | Sc1ccc(C2CC2)nn1 | 1.334 |
| H | Sc1cccnn1 | 1.334 |
| dimethylamino | CN(C)c1ccc(S)nn1 | 1.336 |
| aminomethyl | NCc1ccc(S)nn1 | 1.338 |
| methyl | Cc1ccc(S)nn1 | 1.338 |
| acetoxy | CC(=O)Oc1ccc(S)nn1 | 1.339 |
| benzyl | Sc1ccc(Cc2ccccc2)nn1 | 1.339 |